Calculated enthalpies of isomers (isolated molecules, 298.15 K)

**C7H17N3S (±0.5 kcal/mol)**

isomer: ΔH relative to the lowest isomer listed (kcal/mol)
C[C@@]1(N)C[C@@H](CN)CSCN1: 0.0
CN(C)C1(N(C)C)CCNS1: 29.8
CSN1CCN(N(C)C)CC1: 44.2

**C7H6N2O (±0.5 kcal/mol)**

N#CC/C=C/C(=O)CC#N: 0.0
N#C/C=C\[C@@H](C=O)CC#N: 4.0
N#CC/C=C/[C@@H](C#N)C=O: 7.9
C=CO[C@@H](C#N)/C=C/C#N: 26.4
CC#C[C@@](O)(C#N)CC#N: 30.1
[N-]=[N+]=COc1ccccc1: 30.2
C#CC/C=N/C(=O)CC#N: 30.9
C#C[C@@](O)(C#N)CCC#N: 32.6

**C7H16N2O (±0.5 kcal/mol)**

CC(=O)NC[C@@H](N)C(C)C: 0.0
C=CCC[C@@](N)(O)N(C)C: 33.3
C=CC[C@@](N)(O)CN(C)C: 35.5
CC(C)C/C(=N\O)N(C)C: 53.2
CC(C)/C(CN(C)C)=N\O: 58.3

**C7H11NO3 (±0.2 kcal/mol)**

C=CCC/C(=N/O)OC(C)=O: 0.0
C=CCC/C(=N\O)OC(C)=O: 1.6